Computed positions (Å), relaxed molecules. Atoms in the order of the SMILES, hydrogens last

atom x y z
O1 0.58 -0.31 -3.50
B2 0.18 -1.00 -2.39
O3 -0.19 -2.32 -2.40
C4 0.14 -0.23 -1.05
C5 -0.24 -0.86 0.07
O6 -0.33 -0.35 1.32
C7 0.01 1.00 1.45
C8 -0.18 1.38 2.90
F9 0.56 0.63 3.71
F10 0.17 2.66 3.07
F11 -1.45 1.25 3.28
H12 0.58 -0.82 -4.31
H13 -0.14 -2.75 -3.25
H14 0.42 0.81 -1.03
H15 -0.52 -1.90 0.08
H16 1.05 1.18 1.19
H17 -0.63 1.64 0.85

Bonds of each atom but hydrogen, with their lengths:
O1: B2 1.37, H12 0.96
B2: O1 1.37, O3 1.37, C4 1.55
O3: B2 1.37, H13 0.95
C4: B2 1.55, C5 1.34, H14 1.08
C5: C4 1.34, O6 1.35, H15 1.08
O6: C5 1.35, C7 1.40
C7: O6 1.40, C8 1.51, H16 1.09, H17 1.09
C8: C7 1.51, F9 1.33, F10 1.34, F11 1.33
F9: C8 1.33
F10: C8 1.34
F11: C8 1.33

Double bond: C4=C5

SMILES: OB(O)/C=C/OCC(F)(F)F


atom x y z
O1 -0.20 0.75 1.96
C2 -0.44 -0.40 2.11
C3 -0.65 -1.47 1.14
C4 -0.78 -1.25 -0.18
C5 -0.72 0.05 -0.92
O6 -1.73 -0.04 -1.92
C7 0.64 0.23 -1.54
C8 1.72 0.97 -0.80
C9 1.04 1.62 -1.98
N10 -0.58 -0.89 3.60
O11 -0.77 -2.08 3.79
O12 -0.48 -0.03 4.44
H13 -0.72 -2.47 1.53
H14 -0.96 -2.10 -0.82
H15 -0.91 0.89 -0.25
H16 -1.58 0.67 -2.54
H17 0.96 -0.59 -2.18
H18 1.47 1.35 0.18
H19 2.73 0.63 -0.93
H20 0.35 2.42 -1.77
H21 1.60 1.72 -2.90

Bonds of each atom but hydrogen, with their lengths:
O1: C2 1.18
C2: O1 1.18, C3 1.46, N10 1.57
C3: C2 1.46, C4 1.34, H13 1.08
C4: C3 1.34, C5 1.50, H14 1.08
C5: C4 1.50, O6 1.42, C7 1.51, H15 1.09
O6: C5 1.42, H16 0.95
C7: C5 1.51, C8 1.50, C9 1.51, H17 1.09
C8: C7 1.50, C9 1.51, H18 1.08, H19 1.07
C9: C7 1.51, C8 1.51, H20 1.08, H21 1.08
N10: C2 1.57, O11 1.22, O12 1.21
O11: N10 1.22
O12: N10 1.21

Double bonds: O1=C2, C3=C4, N10=O11

SMILES: O=C(/C=C\[C@H](O)C1CC1)[N+](=O)[O-]


atom x y z
C1 -0.79 -1.72 2.03
C2 -1.00 -0.45 1.24
C3 0.22 -0.05 0.46
O4 1.25 -0.68 0.41
C5 0.15 1.28 -0.30
O6 -0.61 2.15 0.05
C7 1.09 1.42 -1.46
C8 0.71 0.47 -2.56
O9 -0.25 -0.26 -2.49
H10 0.01 -1.60 2.75
H11 -1.70 -1.98 2.57
H12 -0.53 -2.55 1.38
H13 -1.81 -0.55 0.51
H14 -1.28 0.40 1.86
H15 1.06 2.45 -1.84
H16 2.12 1.19 -1.16
H17 1.35 0.47 -3.45

Bonds of each atom but hydrogen, with their lengths:
C1: C2 1.51, H10 1.08, H11 1.09, H12 1.09
C2: C1 1.51, C3 1.50, H13 1.09, H14 1.09
C3: C2 1.50, O4 1.21, C5 1.53
O4: C3 1.21
C5: C3 1.53, O6 1.21, C7 1.50
O6: C5 1.21
C7: C5 1.50, C8 1.50, H15 1.10, H16 1.10
C8: C7 1.50, O9 1.21, H17 1.10
O9: C8 1.21

Double bonds: C3=O4, C5=O6, C8=O9

SMILES: CCC(=O)C(=O)CC=O


atom x y z
C1 -1.66 3.35 1.84
O2 -0.75 2.28 1.68
C3 -1.32 1.23 0.93
C4 -0.30 0.12 0.79
C5 0.94 0.58 0.03
C6 1.95 -0.54 -0.14
C7 1.34 -1.77 -0.83
Si8 1.06 -1.53 -2.67
C9 0.08 -2.23 -0.07
C10 -0.93 -1.09 0.09
H11 -2.57 3.02 2.34
H12 -1.16 4.10 2.44
H13 -1.93 3.78 0.87
H14 -1.62 1.59 -0.06
H15 -2.22 0.86 1.43
H16 0.01 -0.19 1.79
H17 0.62 0.95 -0.96
H18 1.39 1.43 0.55
H19 2.82 -0.19 -0.69
H20 2.30 -0.84 0.85
H21 2.07 -2.59 -0.79
H22 2.34 -1.15 -3.31
H23 0.59 -2.81 -3.26
H24 0.06 -0.49 -2.99
H25 0.37 -2.58 0.92
H26 -0.39 -3.07 -0.58
H27 -1.79 -1.45 0.67
H28 -1.31 -0.78 -0.89

Bonds of each atom but hydrogen, with their lengths:
C1: O2 1.41, H11 1.09, H12 1.08, H13 1.09
O2: C1 1.41, C3 1.41
C3: O2 1.41, C4 1.51, H14 1.10, H15 1.09
C4: C3 1.51, C5 1.53, C10 1.53, H16 1.09
C5: C4 1.53, C6 1.52, H17 1.10, H18 1.09
C6: C5 1.52, C7 1.54, H19 1.09, H20 1.09
C7: C6 1.54, Si8 1.88, C9 1.54, H21 1.10
Si8: C7 1.88, H22 1.48, H23 1.49, H24 1.48
C9: C7 1.54, C10 1.53, H25 1.09, H26 1.09
C10: C4 1.53, C9 1.53, H27 1.10, H28 1.10

SMILES: COC[C@@H]1CC[C@H]([SiH3])CC1